Cube of single atoms of H, Na and O, Na17HO, calculated

Start (Å):
Na -0.00 -0.02 0.05
Na 1.73 -0.09 -0.13
Na 3.67 -0.07 0.02
Na 3.79 1.57 0.07
Na 3.81 3.50 0.02
Na 2.43 3.88 -0.05
Na 0.57 3.84 -0.09
Na 0.01 2.64 -0.05
Na -0.03 -0.01 2.89
Na 2.62 0.12 3.90
Na 3.83 0.71 3.83
Na 4.04 2.49 3.85
Na 3.48 3.94 3.86
Na 1.66 3.95 3.93
Na 0.05 3.56 3.81
Na 0.10 1.96 3.92
O 3.83 -0.02 1.89
H 3.83 3.96 1.91
Na -0.02 3.86 1.94

Relaxed: Na17HO
Energy released: 5292 kJ/mol, ±2%

Relaxed positions (Å):
Na (0.91, -0.93, -1.30); Na (1.71, 0.89, 2.34); Na (3.09, -1.82, 1.43); Na (3.76, 0.92, -0.06); Na (5.77, 4.44, 0.39); Na (2.26, 4.16, 0.75); Na (-0.79, 5.25, -1.10); Na (-0.76, 1.94, 0.29); Na (-0.97, -1.22, 2.16); Na (3.76, -0.37, 4.28); Na (6.03, -0.51, 2.07); Na (4.50, 2.33, 2.54); Na (4.70, 5.87, 3.27); Na (1.59, 3.88, 4.35); Na (-1.82, 4.96, 5.60); Na (-1.35, 1.77, 3.96); O (3.93, 0.15, 2.11); H (4.14, 3.04, 0.18); Na (-1.07, 4.99, 2.29)

Heated to 2200 K, 1.5 ps at each temperature: Na7O, 2 Na2, HNa and 5 Na


Stick-man of single atoms of C and N, C9N10

Start (Å):
N (1.51, 0.02, -0.08); C (0.72, 1.29, 0.01); N (-0.83, 1.33, 0.01); C (-1.60, 0.04, 0.05); N (-0.83, -1.32, 0.04); C (0.84, -1.40, -0.09); N (-0.06, -3.03, 0.13); C (-0.11, -4.67, 0.00); N (0.05, -6.07, -0.01); C (-3.60, -0.04, 0.01); N (-2.66, -0.93, -0.02); C (2.17, -2.88, -0.03); N (3.47, -2.79, 0.07); C (-2.54, -10.26, 0.05); N (-1.80, -9.06, 0.03); C (-1.06, -7.97, -0.07); N (1.05, -7.81, -0.07); C (1.78, -9.04, 0.05); N (2.62, -10.25, 0.07)

Relaxed: C5N5 and C4N5
Energy released: 32.6 eV, ±2%

Relaxed positions (Å):
N 1.13 -1.66 0.04
C 0.57 -0.56 0.49
N -0.62 -0.09 0.28
C -1.34 -0.86 -0.54
N -0.93 -1.99 -1.09
C 0.30 -2.35 -0.75
N -1.11 -3.71 1.55
C -1.00 -4.81 1.20
N -1.01 -6.05 0.73
C -3.71 -0.08 -1.08
N -2.61 -0.44 -0.84
C 0.77 -3.62 -1.25
N 1.12 -4.66 -1.60
C 0.18 -9.01 -0.41
N 0.10 -7.94 0.07
C 0.14 -6.68 0.62
N 1.29 -6.14 1.04
C 2.40 -6.82 0.89
N 3.44 -7.36 0.80